Bond strengths of CSCNC(=O)CS, calculated (gas phase, 298.15 K, machine-learned potential, ±0.5 kcal/mol)

bond  radicals formed                           bond dissociation enthalpy (kcal/mol)
C-S   C[S] + [CH2]NC(=O)CS                      67.1
C-S   [CH2]C(=O)NCSC + [SH] (sulfanyl radical)  71.3
C-S   [CH3] (methyl radical) + O=C(CS)NC[S]     75.0
C-C   CSCN[C]=O + [CH2]S                        81.8
C-H   CSCNC(=O)[CH]S + [H] (hydrogen atom)      85.5
S-H   CSCNC(=O)C[S] + [H] (hydrogen atom)       87.0
C-N   [CH2]SC + [NH]C(=O)CS                     90.7
C-H   CS[CH]NC(=O)CS + [H] (hydrogen atom)      91.3
C-H   [CH2]SCNC(=O)CS + [H] (hydrogen atom)     94.4
C-N   CSC[NH] + O=[C]CS                         98.0
N-H   CSC[N]C(=O)CS + [H] (hydrogen atom)       108.3